Geometry and vibrations (computed, gas phase, Å, at the energy minimum):

CC(C)/C=C/C=N/c1ccncc1, C11H14N2

Harmonic vibrations (cm^-1): 34, 47, 60, 96, 146, 186, 228, 245, 251, 282, 333, 361, 388, 394, 462, 496, 560, 574, 641, 675, 755, 819, 846, 856, 868, 873, 932, 974, 978, 989, 992, 1001, 1007, 1021, 1080, 1091, 1101, 1145, 1198, 1217, 1230, 1252, 1257, 1283, 1319, 1339, 1354, 1376, 1393, 1407, 1425, 1444, 1496, 1501, 1512, 1519, 1525, 1603, 1636, 1666, 1702, 3009, 3031, 3034, 3037, 3110, 3113, 3117, 3121, 3124, 3170, 3176, 3196, 3198, 3211
Zero-point energy: 6.204 eV
Entropy at 298.15 K (vibrations below 60 cm^-1 counted as 60): 469.3 J/(mol K)
Rotational constants (GHz): 2.941, 0.253, 0.238

27
C11H14N2
C 2.1302 -3.2560 -0.1940
C 1.0880 -3.0488 0.8939
C 0.0042 -4.1267 0.8248
C 0.4489 -1.6943 0.8629
C 0.6730 -0.7251 -0.0347
C -0.0286 0.5425 0.0358
N 0.1935 1.4763 -0.8097
C -0.5572 2.6566 -0.6889
C -1.9407 2.6638 -0.5190
C -2.5955 3.8865 -0.4360
N -1.9837 5.0705 -0.5062
C -0.6576 5.0461 -0.6803
C 0.0919 3.8850 -0.7901
H 2.9218 -2.5097 -0.1400
H 2.5850 -4.2404 -0.0940
H 1.6739 -3.1984 -1.1832
H 1.5810 -3.1427 1.8677
H -0.5123 -4.0807 -0.1345
H 0.4429 -5.1184 0.9286
H -0.7359 -3.9977 1.6142
H -0.2799 -1.5032 1.6469
H 1.3819 -0.8394 -0.8435
H -0.7451 0.6699 0.8542
H -2.4988 1.7389 -0.4798
H -3.6702 3.9145 -0.3090
H -0.1708 6.0108 -0.7413
H 1.1602 3.9201 -0.9447

CC(C)/C=C\C=N\c1ccncc1, C11H14N2

Harmonic vibrations (cm^-1): 26, 35, 57, 86, 162, 175, 228, 241, 249, 286, 313, 368, 385, 393, 454, 516, 560, 608, 657, 676, 755, 804, 835, 849, 866, 873, 933, 949, 975, 976, 990, 1002, 1007, 1022, 1079, 1085, 1101, 1134, 1197, 1203, 1230, 1254, 1262, 1273, 1330, 1341, 1353, 1383, 1402, 1419, 1442, 1451, 1494, 1497, 1509, 1517, 1525, 1603, 1635, 1652, 1696, 3031, 3032, 3054, 3073, 3105, 3112, 3119, 3121, 3131, 3170, 3176, 3186, 3198, 3210
Zero-point energy: 6.205 eV
Entropy at 298.15 K (vibrations below 60 cm^-1 counted as 60): 470.4 J/(mol K)
Rotational constants (GHz): 1.959, 0.296, 0.281

27
C11H14N2
C 0.4460 -3.6141 -0.1252
C -0.4453 -2.5273 0.4756
C -1.3075 -3.1032 1.5981
C -1.3238 -1.9471 -0.5901
C -1.3407 -0.6899 -1.0609
C -0.4744 0.3835 -0.6087
N -0.5606 1.5495 -1.1322
C 0.2819 2.5516 -0.6252
C 0.4410 2.7922 0.7387
C 1.2801 3.8247 1.1400
N 1.9560 4.6100 0.2992
C 1.7831 4.3740 -1.0061
C 0.9586 3.3824 -1.5155
H 1.0794 -4.0572 0.6430
H -0.1635 -4.4088 -0.5584
H 1.0843 -3.2121 -0.9105
H 0.1943 -1.7508 0.8962
H -1.9623 -3.8851 1.2098
H -0.6818 -3.5436 2.3740
H -1.9318 -2.3351 2.0524
H -2.0263 -2.6519 -1.0266
H -2.0370 -0.4160 -1.8426
H 0.2615 0.1734 0.1705
H -0.0979 2.2069 1.4706
H 1.4133 4.0319 2.1942
H 2.3313 5.0195 -1.6800
H 0.8421 3.2426 -2.5802

CC(C)/N=C\C=C\C(F)F, C7H11F2N

Harmonic vibrations (cm^-1): 29, 43, 90, 100, 154, 223, 228, 254, 280, 328, 368, 433, 451, 491, 583, 594, 694, 822, 849, 933, 949, 957, 970, 996, 1066, 1090, 1140, 1159, 1163, 1181, 1209, 1264, 1323, 1344, 1375, 1392, 1396, 1407, 1420, 1436, 1489, 1494, 1503, 1516, 1668, 1711, 3010, 3036, 3042, 3101, 3102, 3116, 3120, 3125, 3128, 3175, 3186
Zero-point energy: 4.693 eV
Entropy at 298.15 K (vibrations below 60 cm^-1 counted as 60): 438.2 J/(mol K)
Rotational constants (GHz): 3.209, 0.440, 0.427

21
C7H11F2N
C -2.2308 2.1378 0.2544
C -1.1697 1.1573 -0.2158
C -1.0649 1.1422 -1.7350
N -1.5556 -0.1779 0.2330
C -0.6630 -1.0437 0.5136
C 0.7959 -0.9092 0.4417
C 1.5995 -1.9286 0.7576
C 3.0793 -1.8227 0.6780
F 3.5709 -2.7649 -0.1712
F 3.6314 -2.0733 1.8956
H -2.3222 2.1168 1.3389
H -1.9770 3.1517 -0.0540
H -3.1960 1.8699 -0.1730
H -0.2075 1.4609 0.2087
H -2.0058 0.7985 -2.1640
H -0.2746 0.4697 -2.0682
H -0.8546 2.1421 -2.1126
H -1.0169 -2.0221 0.8343
H 1.2286 0.0255 0.1099
H 1.2072 -2.8835 1.0868
H 3.4258 -0.8466 0.3413

CC(C)/N=C/C=C/CC#N, C8H12N2

Harmonic vibrations (cm^-1): 38, 59, 72, 121, 150, 203, 222, 252, 286, 310, 319, 356, 396, 483, 510, 540, 681, 786, 852, 891, 935, 965, 968, 970, 982, 1010, 1049, 1152, 1162, 1188, 1215, 1242, 1269, 1327, 1346, 1363, 1370, 1402, 1409, 1419, 1471, 1489, 1494, 1502, 1518, 1679, 1715, 2304, 2961, 2999, 3039, 3041, 3049, 3084, 3120, 3123, 3124, 3126, 3157, 3183
Zero-point energy: 5.049 eV
Entropy at 298.15 K (vibrations below 60 cm^-1 counted as 60): 443.8 J/(mol K)
Rotational constants (GHz): 3.354, 0.437, 0.422

22
C8H12N2
C 1.9584 -1.0153 -2.2853
C 1.6296 -1.2380 -0.8169
C 1.6278 -2.7190 -0.4710
N 0.3023 -0.7003 -0.5579
C 0.2081 0.2431 0.2901
C -1.0789 0.8517 0.6030
C -1.1860 1.8509 1.4829
C -2.4620 2.5471 1.8624
C -3.6347 2.0410 1.1515
N -4.5542 1.6353 0.5812
H 1.9650 0.0467 -2.5254
H 1.2094 -1.5021 -2.9087
H 2.9368 -1.4319 -2.5226
H 2.3779 -0.7232 -0.1979
H 1.3887 -2.8734 0.5800
H 0.8812 -3.2375 -1.0714
H 2.6051 -3.1562 -0.6732
H 1.0868 0.6398 0.8148
H -1.9432 0.4585 0.0821
H -0.2983 2.2194 1.9848
H -2.3783 3.6170 1.6631
H -2.6415 2.4462 2.9343